Bonds broken and formed, calculated (isolated molecules, 298.15 K, bond dissociation enthalpies in kJ/mol, from a machine-learned potential, ±2 kJ/mol)

CN=CC1CC1 + hydrogen peroxide, OO → CN=CO + hydroxycyclopropane, OC1CC1
Broken: C-C in CN=CC1CC1 420.2, O-O in hydrogen peroxide, OO 209.5
Formed: C-O in CN=CO 446.6, C-O in hydroxycyclopropane, OC1CC1 429.6
ΔH = 629.7 - 876.2 = -246.5 kJ/mol

NC1CN(C(F)(F)F)CCO1 + water, O → hydroxylamine, NO + FC(F)(F)N1CCOCC1
Broken: N-C in NC1CN(C(F)(F)F)CCO1 382.7, O-H in water, O 496.4
Formed: N-O in hydroxylamine, NO 265.9, C-H in FC(F)(F)N1CCOCC1 408.2
ΔH = 879.1 - 674.1 = 205.0 kJ/mol

Cc1ccc(CC(CC=O)N(C)C)cc1 + chloromethane, CCl → CCC(CC=O)N(C)C + Cc1ccc(Cl)cc1
Broken: C-C in Cc1ccc(CC(CC=O)N(C)C)cc1 431.1, C-Cl in chloromethane, CCl 349.7
Formed: C-C in CCC(CC=O)N(C)C 369.0, C-Cl in Cc1ccc(Cl)cc1 406.8
ΔH = 780.8 - 775.8 = 5.0 kJ/mol

CC(=O)NCC(C)N + water, O → acetic acid, CC(=O)O + CC(N)CN
Broken: C-N in CC(=O)NCC(C)N 404.0, O-H in water, O 496.4
Formed: C-O in acetic acid, CC(=O)O 457.5, N-H in CC(N)CN 416.0
ΔH = 900.4 - 873.5 = 26.9 kJ/mol

NCC1CC(F)C(=O)O1 + hydrogen, [H][H] → CC1CC(F)C(=O)O1 + ammonia, N
Broken: C-N in NCC1CC(F)C(=O)O1 371.3, H-H in hydrogen, [H][H] 435.4
Formed: C-H in CC1CC(F)C(=O)O1 432.4, N-H in ammonia, N 448.6
ΔH = 806.7 - 881.0 = -74.3 kJ/mol